## Computed isomers (isolated molecules, 298.15 K)

### C6H9NO2 (±0.19 kcal/mol)

isomer: enthalpy above the lowest of these (kcal/mol)
C=CC/C=N\OC(C)=O: 0.4
C=CC/C=N/OC(C)=O: 0.0

### C10H11FO (±0.5 kcal/mol)

F[C@H](Cc1ccccc1)[C@H]1CO1: 29.6
CCc1cccc(C(=O)CF)c1: 5.4
O=C(CCF)Cc1ccccc1: 4.1
CC(=O)Cc1cccc(CF)c1: 3.1
CC(=O)c1cccc(CCF)c1: 0.0

### C8H12N2O2 (±0.2 kcal/mol)

NC(=O)[C@@H]1C=CCC[C@@H]1C(N)=O: 2.1
NC(=O)[C@H]1C=CCC[C@@H]1C(N)=O: 0.0

### C11H20O2 (±0.6 kcal/mol)

C=C[C@H](OC/C=C/CCO)C(C)C: 4.2
C=C[C@H](OC/C=C/CO)C(C)(C)C: 3.8
C=C[C@H](CCO)OC/C=C/C(C)C: 3.5
C=C(CCO)CO/C=C/C(C)(C)C: 0.0

### C16H25FN2O5 (±0.3 kcal/mol)

CC(=O)C[C@](C)(CF)[C@H]1CCO[C@@]2([N+](=O)[O-])CN[C@H](C(C)=O)[C@@H]2C1: 4.2
CC(=O)C[C@](C)(CF)[C@@H]1CCO[C@]2([N+](=O)[O-])CN[C@H](C(C)=O)[C@H]2C1: 2.2
CC(=O)C[C@](C)(CF)[C@H]1CCO[C@]2([N+](=O)[O-])CN[C@H](C(C)=O)[C@H]2C1: 1.5
CC(=O)C[C@](C)(CF)[C@H]1CCO[C@]2([N+](=O)[O-])CN[C@@H](C(C)=O)[C@@H]2C1: 0.0

### C11H13NOS (±0.6 kcal/mol)

CC#CC/C(=N\Cc1cccs1)OC: 60.4
C=C[C@H](CO)S/C=C/c1ccncc1: 37.4
Cc1ccc([C@H](C#N)C[S@@](C)=O)cc1: 22.9
CSCC(=O)/C=C/c1ccc(N)cc1: 11.5
C=Cc1cc(S)cc(NC(C)=O)c1C: 2.4
NC(=O)[C@H]1C=CCC[C@@H]1c1cccs1: 0.0